**Calculated tautomeric equilibria (isolated molecules, 298.15 K, machine-learned potential, ±0.4 kcal/mol)**

tautomer A: tautomer B, ΔH (A to B) (kcal/mol), ΔG (A to B) (kcal/mol)
NC(=O)C(O)OCBr: NC(O)C(=O)OCBr, 6.8, 6.6
NC(O)=C(O)OCBr: NC(O)C(=O)OCBr, -22.1, -22.0
N=C(O)C(O)OCBr: NC(O)C(=O)OCBr, -9.6, -9.8